Enthalpies of isomers (computed, gas phase, 298.15 K)

C16H16S (±0.7 kcal/mol)

| isomer | ΔH relative to the lowest isomer listed (kcal/mol) |
| --- | --- |
| CC(C)(C)c1ccc2c(c1)sc1ccccc12 | 0.0 |
| CSc1cccc(/C=C/c2ccc(C)cc2)c1 | 26.9 |
| Sc1cccc(/C=C\CCc2ccccc2)c1 | 29.8 |
| CSc1cccc(/C=C\Cc2ccccc2)c1 | 31.8 |
| C=Cc1cc(SC)ccc1Cc1ccccc1 | 32.5 |

C8H13F2OP (±0.2 kcal/mol)

| isomer | ΔH relative to the lowest isomer listed (kcal/mol) |
| --- | --- |
| C=CO[C@H](/C=C/C(F)F)P(C)C | 0.0 |
| C=CO[C@H](/C=C\C(F)F)P(C)C | 1.8 |

C14H20O2 (±0.7 kcal/mol)

| isomer | ΔH relative to the lowest isomer listed (kcal/mol) |
| --- | --- |
| CC(=O)Oc1cccc(CCC(C)(C)C)c1 | 0.0 |
| COC(=O)CCCCCCc1ccccc1 | 5.9 |
| CC(C)(C)CC(=O)C[C@H](O)c1ccccc1 | 8.1 |
| COc1ccc(C[C@H](C=O)C(C)(C)C)cc1 | 25.1 |
| CO[C@](O)(CCc1ccccc1)C1CCC1 | 34.2 |
| C#C[C@]1(C(=O)OC)C[C@H]2CC[C@@H](C(C)C)[C@H]21 | 61.5 |

C9H14O (±0.2 kcal/mol)

| isomer | ΔH relative to the lowest isomer listed (kcal/mol) |
| --- | --- |
| C=C/C=C/[C@H](O)C1CCC1 | 0.0 |
| C=C/C=C\[C@H](O)C1CCC1 | 1.6 |

C9H16S2 (±0.2 kcal/mol)

| isomer | ΔH relative to the lowest isomer listed (kcal/mol) |
| --- | --- |
| C1CS[C@H]2CCCC[C@@H]2SC1 | 0.0 |
| C1CS[C@@H]2CCCC[C@@H]2SC1 | 1.4 |

C5H8F3NO (±0.2 kcal/mol)

| isomer | ΔH relative to the lowest isomer listed (kcal/mol) |
| --- | --- |
| N[C@H](CC(F)(F)F)[C@@H]1CO1 | 0.0 |
| N[C@H](CC(F)(F)F)[C@H]1CO1 | 0.3 |

C13H22O3 (±0.3 kcal/mol)

| isomer | ΔH relative to the lowest isomer listed (kcal/mol) |
| --- | --- |
| C1CC[C@H]2OOC[C@@]23CCCOCC[C@H]3C1 | 0.0 |
| C1CC[C@H]2OOC[C@]23CCCOCC[C@@H]3C1 | 0.5 |
| C1CC[C@H]2OOC[C@@]23CCCOCC[C@@H]3C1 | 0.5 |
| C1CC[C@H]2OOC[C@]23CCCOCC[C@H]3C1 | 1.9 |

C7H8O5 (±0.5 kcal/mol)

| isomer | ΔH relative to the lowest isomer listed (kcal/mol) |
| --- | --- |
| CC(=O)[C@H]1C[C@@H](C(=O)O)OC1=O | 0.0 |
| CC(=O)[C@H]1C[C@@H](C(=O)O)C(=O)O1 | 0.6 |
| CC(=O)O[C@H]1C[C@H](C=O)C(=O)O1 | 8.4 |
| CC(=O)C(=O)CC(=O)CC(=O)O | 13.3 |
| CC(=O)OC(=O)CC(=O)C(C)=O | 13.8 |
| CC(=O)CC(=O)CC(=O)C(=O)O | 14.1 |
| CC(=O)C(=O)CCC(=O)C(=O)O | 15.7 |
| CC(=O)OC(=O)CCC(=O)C=O | 18.9 |
| O=CC(=O)CCC(=O)CC(=O)O | 19.2 |
| COC(=O)C(=O)CC(=O)C(C)=O | 29.6 |
| O=C(O)CC(=O)CC(=O)[C@H]1CO1 | 39.2 |
| COC(=O)C(=O)CC(=O)[C@H]1CO1 | 56.1 |